Bond dissociation enthalpy by substituent, calculated (gas phase, 298.15 K, ±0.6 kcal/mol)

substituent	molecule	product	bond dissociation enthalpy (kcal/mol)
methyl	Cc1cccc(NC(=O)CO)c1	Cc1cc[c]c(NC(=O)CO)c1 + [H]	113.4
chloro	O=C(CO)Nc1cccc(Cl)c1	O=C(CO)Nc1[c]ccc(Cl)c1 + [H]	114.0
fluoro	O=C(CO)Nc1cccc(F)c1	O=C(CO)Nc1[c]ccc(F)c1 + [H]	114.2
acetyl	CC(=O)c1cccc(NC(=O)CO)c1	CC(=O)c1cc[c]c(NC(=O)CO)c1 + [H]	113.4
methylsulfonyl	CS(=O)(=O)c1cccc(NC(=O)CO)c1	CS(=O)(=O)c1cc[c]c(NC(=O)CO)c1 + [H]	113.5
benzyl	O=C(CO)Nc1cccc(Cc2ccccc2)c1	O=C(CO)Nc1[c]ccc(Cc2ccccc2)c1 + [H]	113.6
vinyl	C=Cc1cccc(NC(=O)CO)c1	C=Cc1cc[c]c(NC(=O)CO)c1 + [H]	113.4
formyl	O=Cc1cccc(NC(=O)CO)c1	O=Cc1cc[c]c(NC(=O)CO)c1 + [H]	113.6
methoxycarbonyl	COC(=O)c1cccc(NC(=O)CO)c1	COC(=O)c1cc[c]c(NC(=O)CO)c1 + [H]	113.6
carbamoyl	NC(=O)c1cccc(NC(=O)CO)c1	NC(=O)c1cc[c]c(NC(=O)CO)c1 + [H]	113.2
ethyl	CCc1cccc(NC(=O)CO)c1	CCc1cc[c]c(NC(=O)CO)c1 + [H]	113.4
mercapto	O=C(CO)Nc1cccc(S)c1	O=C(CO)Nc1[c]ccc(S)c1 + [H]	114.0

substituent	molecule	product	bond dissociation enthalpy (kcal/mol)
mercapto	O=Cc1cccc2ccc(S)cc12	O=Cc1cccc2c[c]c(S)cc12 + [H]	113.5
methoxycarbonyl	COC(=O)c1ccc2cccc(C=O)c2c1	COC(=O)c1[c]cc2cccc(C=O)c2c1 + [H]	114.6
ethynyl	C#Cc1ccc2cccc(C=O)c2c1	C#Cc1[c]cc2cccc(C=O)c2c1 + [H]	114.1
cyclopropyl	O=Cc1cccc2ccc(C3CC3)cc12	O=Cc1cccc2c[c]c(C3CC3)cc12 + [H]	112.1
bromo	O=Cc1cccc2ccc(Br)cc12	O=Cc1cccc2c[c]c(Br)cc12 + [H]	114.2
tert-butyl	CC(C)(C)c1ccc2cccc(C=O)c2c1	CC(C)(C)c1[c]cc2cccc(C=O)c2c1 + [H]	111.4
vinyl	C=Cc1ccc2cccc(C=O)c2c1	C=Cc1[c]cc2cccc(C=O)c2c1 + [H]	112.2
isopropyl	CC(C)c1ccc2cccc(C=O)c2c1	CC(C)c1[c]cc2cccc(C=O)c2c1 + [H]	112.0
chloro	O=Cc1cccc2ccc(Cl)cc12	O=Cc1cccc2c[c]c(Cl)cc12 + [H]	114.6
acetoxy	CC(=O)Oc1ccc2cccc(C=O)c2c1	CC(=O)Oc1[c]cc2cccc(C=O)c2c1 + [H]	114.0
dimethylamino	CN(C)c1ccc2cccc(C=O)c2c1	CN(C)c1[c]cc2cccc(C=O)c2c1 + [H]	110.8
ethyl	CCc1ccc2cccc(C=O)c2c1	CCc1[c]cc2cccc(C=O)c2c1 + [H]	112.5

substituent	molecule	product	bond dissociation enthalpy (kcal/mol)
fluoro	NC(=O)CC(=O)Nc1cccc(F)c1	[CH2]C(N)=O + O=[C]Nc1cccc(F)c1	87.3
mercapto	NC(=O)CC(=O)Nc1cccc(S)c1	[CH2]C(N)=O + O=[C]Nc1cccc(S)c1	87.1
carboxy	NC(=O)CC(=O)Nc1cccc(C(=O)O)c1	[CH2]C(N)=O + O=[C]Nc1cccc(C(=O)O)c1	86.9
ethynyl	C#Cc1cccc(NC(=O)CC(N)=O)c1	C#Cc1cccc(N[C]=O)c1 + [CH2]C(N)=O	87.0
methoxycarbonyl	COC(=O)c1cccc(NC(=O)CC(N)=O)c1	COC(=O)c1cccc(N[C]=O)c1 + [CH2]C(N)=O	86.7
vinyl	C=Cc1cccc(NC(=O)CC(N)=O)c1	C=Cc1cccc(N[C]=O)c1 + [CH2]C(N)=O	86.8
H	NC(=O)CC(=O)Nc1ccccc1	[CH2]C(N)=O + O=[C]Nc1ccccc1	86.7
aminomethyl	NCc1cccc(NC(=O)CC(N)=O)c1	NCc1cccc(N[C]=O)c1 + [CH2]C(N)=O	86.1
hydroxy	NC(=O)CC(=O)Nc1cccc(O)c1	[CH2]C(N)=O + O=[C]Nc1cccc(O)c1	86.9
cyclopropyl	NC(=O)CC(=O)Nc1cccc(C2CC2)c1	[CH2]C(N)=O + O=[C]Nc1cccc(C2CC2)c1	86.5
trifluoromethyl	NC(=O)CC(=O)Nc1cccc(C(F)(F)F)c1	[CH2]C(N)=O + O=[C]Nc1cccc(C(F)(F)F)c1	87.5
carbamoyl	NC(=O)CC(=O)Nc1cccc(C(N)=O)c1	[CH2]C(N)=O + NC(=O)c1cccc(N[C]=O)c1	88.7